Calculated effects of one substituent (isolated molecules, 298.15 K, ±2 kJ/mol)

Bond dissociation enthalpy

substituent	molecule	product	bond dissociation enthalpy (kJ/mol)
nitro	O=C(OC[N+](=O)[O-])C(O)S	O=C(OC[N+](=O)[O-])[C](O)S + [H]	339.6
methoxy	COCOC(=O)C(O)S	COCOC(=O)[C](O)S + [H]	339.8
fluoro	O=C(OCF)C(O)S	O=C(OCF)[C](O)S + [H]	339.9
hydroxymethyl	O=C(OCCO)C(O)S	O=C(OCCO)[C](O)S + [H]	340.0
ethynyl	C#CCOC(=O)C(O)S	C#CCOC(=O)[C](O)S + [H]	340.0
cyano	N#CCOC(=O)C(O)S	N#CCOC(=O)[C](O)S + [H]	341.3
formyl	O=CCOC(=O)C(O)S	O=CCOC(=O)[C](O)S + [H]	341.5
vinyl	C=CCOC(=O)C(O)S	C=CCOC(=O)[C](O)S + [H]	341.6
cyclopropyl	O=C(OCC1CC1)C(O)S	O=C(OCC1CC1)[C](O)S + [H]	341.7
aminomethyl	NCCOC(=O)C(O)S	NCCOC(=O)[C](O)S + [H]	342.4
amino	NCOC(=O)C(O)S	NCOC(=O)[C](O)S + [H]	342.4
phenyl	O=C(OCc1ccccc1)C(O)S	O=C(OCc1ccccc1)[C](O)S + [H]	342.7
acetamido	CC(=O)NCOC(=O)C(O)S	CC(=O)NCOC(=O)[C](O)S + [H]	342.7
tert-butyl	CC(C)(C)COC(=O)C(O)S	CC(C)(C)COC(=O)[C](O)S + [H]	343.6
methylsulfonyl	CS(=O)(=O)COC(=O)C(O)S	CS(=O)(=O)COC(=O)[C](O)S + [H]	344.3
methylthio	CSCOC(=O)C(O)S	CSCOC(=O)[C](O)S + [H]	344.6
methoxycarbonyl	COC(=O)COC(=O)C(O)S	COC(=O)COC(=O)[C](O)S + [H]	344.7
H	COC(=O)C(O)S	COC(=O)[C](O)S + [H]	344.8
methyl	CCOC(=O)C(O)S	CCOC(=O)[C](O)S + [H]	345.1
acetyl	CC(=O)COC(=O)C(O)S	CC(=O)COC(=O)[C](O)S + [H]	345.9
acetoxy	CC(=O)OCOC(=O)C(O)S	CC(=O)OCOC(=O)[C](O)S + [H]	346.5
isopropyl	CC(C)COC(=O)C(O)S	CC(C)COC(=O)[C](O)S + [H]	346.5
chloro	O=C(OCCl)C(O)S	O=C(OCCl)[C](O)S + [H]	346.6
dimethylamino	CN(C)COC(=O)C(O)S	CN(C)COC(=O)[C](O)S + [H]	346.7
ethyl	CCCOC(=O)C(O)S	CCCOC(=O)[C](O)S + [H]	346.7
trifluoromethyl	O=C(OCC(F)(F)F)C(O)S	O=C(OCC(F)(F)F)[C](O)S + [H]	346.9
benzyl	O=C(OCCc1ccccc1)C(O)S	O=C(OCCc1ccccc1)[C](O)S + [H]	347.5
bromo	O=C(OCBr)C(O)S	O=C(OCBr)[C](O)S + [H]	347.9
mercapto	O=C(OCS)C(O)S	O=C(OCS)[C](O)S + [H]	350.3
carbamoyl	NC(=O)COC(=O)C(O)S	NC(=O)COC(=O)[C](O)S + [H]	352.4
hydroxy	O=C(OCO)C(O)S	O=C(OCO)[C](O)S + [H]	356.0
carboxy	O=C(O)COC(=O)C(O)S	O=C(O)COC(=O)[C](O)S + [H]	357.7

substituent	molecule	product	bond dissociation enthalpy (kJ/mol)
phenyl	CC(=O)CCCc1ccccc1	[CH2]CC(C)=O + [CH2]c1ccccc1	327.3
amino	CC(=O)CCCN	[CH2]CC(C)=O + [CH2]N	349.2
mercapto	CC(=O)CCCS	[CH2]CC(C)=O + [CH2]S	351.9
acetamido	CC(=O)CCCNC(C)=O	[CH2]CC(C)=O + [CH2]NC(C)=O	358.6
cyclopropyl	CC(=O)CCCC1CC1	[CH2]CC(C)=O + [CH2]C1CC1	362.3
isopropyl	CC(=O)CCCC(C)C	[CH2]CC(C)=O + [CH2]C(C)C	371.8
tert-butyl	CC(=O)CCCC(C)(C)C	[CH2]CC(C)=O + [CH2]C(C)(C)C	372.2
ethyl	CCCCCC(C)=O	[CH2]CC + [CH2]CC(C)=O	372.4
H	CCCC(C)=O	[CH3] + [CH2]CC(C)=O	374.4
benzyl	CC(=O)CCCCc1ccccc1	[CH2]CC(C)=O + [CH2]Cc1ccccc1	377.3
methoxymethyl	COCCCCC(C)=O	[CH2]COC + [CH2]CC(C)=O	377.8
carboxymethyl	CC(=O)CCCCC(=O)O	[CH2]CC(C)=O + [CH2]CC(=O)O	378.4
2-hydroxyethyl	CC(=O)CCCCCO	[CH2]CC(C)=O + [CH2]CCO	379.2
hydroxymethyl	CC(=O)CCCCO	[CH2]CC(C)=O + [CH2]CO	383.1
cyanomethyl	CC(=O)CCCCC#N	[CH2]CC(C)=O + [CH2]CC#N	383.7
trifluoromethyl	CC(=O)CCCC(F)(F)F	[CH2]CC(C)=O + [CH2]C(F)(F)F	389.8
methylsulfonyl	CC(=O)CCCS(C)(=O)=O	[CH2]CC(C)=O + [CH2]S(C)(=O)=O	397.9

Proton affinity

substituent	molecule	product	proton affinity (kJ/mol)
4-cyanophenyl	N#Cc1ccc(CC(O)(C#N)c2cccs2)cc1	N#Cc1ccc(CC(O)(C#[NH+])c2cccs2)cc1	784.2
chloro	N#CC(O)(CCl)c1cccs1	[NH+]#CC(O)(CCl)c1cccs1	789.5
H	CC(O)(C#N)c1cccs1	CC(O)(C#[NH+])c1cccs1	794.0
4-fluorophenyl	N#CC(O)(Cc1ccc(F)cc1)c1cccs1	[NH+]#CC(O)(Cc1ccc(F)cc1)c1cccs1	801.2
cyclobutyl	N#CC(O)(CC1CCC1)c1cccs1	[NH+]#CC(O)(CC1CCC1)c1cccs1	803.6
dimethylamino	CN(C)CC(O)(C#N)c1cccs1	CN(C)CC(O)(C#[NH+])c1cccs1	813.7